Bonds broken and formed, computed (gas phase, 298.15 K, bond dissociation enthalpies in kcal/mol, ±0.5 kcal/mol)

CS(=O)(=O)CC=CCBr + hydrogen peroxide (OO) -> OCC=CCBr + CS(=O)(=O)O; broken C-S in CS(=O)(=O)CC=CCBr 57.4, O-O in hydrogen peroxide (OO) 50.1; formed C-O in OCC=CCBr 78.3, S-O in CS(=O)(=O)O 90.4; ΔH 107.5 - 168.7 = -61.2 kcal/mol

CS(=O)(=O)CC=CCC1CC1 + hydrogen fluoride (F) -> FC=CCC1CC1 + dimethyl sulfone (CS(C)(=O)=O); broken C-C in CS(=O)(=O)CC=CCC1CC1 105.6, F-H in hydrogen fluoride (F) 136.3; formed C-F in FC=CCC1CC1 124.1, C-H in dimethyl sulfone (CS(C)(=O)=O) 104.6; ΔH 241.9 - 228.7 = 13.2 kcal/mol

CS(=O)(=O)CC=CCC=O + chloromethane (CCl) -> dimethyl sulfone (CS(C)(=O)=O) + O=CCC=CCCl; broken S-C in CS(=O)(=O)CC=CCC=O 59.4, C-Cl in chloromethane (CCl) 83.6; formed S-C in dimethyl sulfone (CS(C)(=O)=O) 72.3, C-Cl in O=CCC=CCCl 69.7; ΔH 143.0 - 142.0 = 1.0 kcal/mol